**Molecules in contact, computed (gas phase, best geometry found, against the relaxed molecules far apart, machine-learned potential, ±0.4 kJ/mol)**

pair	energy gained on contact (kJ/mol)
CB(C)CCO with O=c1cccc[nH]1 (2-pyridone)	24
NC(Cl)Cl with Fc1ccccc1 (fluorobenzene)	19